**Enthalpies of isomers (calculated, gas phase, 298.15 K)**

**C12H16N6O2S (±0.3 kcal/mol)**

isomer: ΔH relative to the lowest isomer listed (kcal/mol)
- C[C@H](c1nccnn1)[C@H](CN(C)C)c1nsc(C(=O)O)n1: 0.5
- C[C@H](c1nccnn1)[C@@H](CN(C)C)c1nsc(C(=O)O)n1: 0.0

**C7H5N3OS (±0.5 kcal/mol)**

- C#CSc1nnccc1C(N)=O: 84.5
- c1csc(Oc2ccnnn2)c1: 83.2
- O/N=C/c1cccc2nsnc12: 59.3
- [N-]=[N+]=NC(=O)c1ccc(S)cc1: 51.1
- c1ccc(Oc2nnsn2)cc1: 50.3
- NC(=O)c1ccc2nnsc2c1: 22.2
- NC(=O)c1snc2cnccc12: 18.1
- NC(=O)c1ccc2scnc2n1: 0.0

**C13H19NO3Si (±0.3 kcal/mol)**

- COc1ccc(CC(=O)O/N=C/[Si](C)(C)C)cc1: 0.2
- COc1ccc(CC(=O)O/N=C\[Si](C)(C)C)cc1: 0.0

**C3H4N4O (±0.18 kcal/mol)**

- O/N=C/c1cn[nH]n1: 0.3
- O/N=C\c1cn[nH]n1: 0.0

**C10H15NO2 (±0.2 kcal/mol)**

- C=C[C@H](C[C@@H](C=C)[N+](=O)[O-])C(=C)C: 0.3
- C=C[C@@H](C[C@@H](C=C)C(=C)C)[N+](=O)[O-]: 0.0

**C15H22O4 (±0.3 kcal/mol)**

- O=C([C@H]1CC[C@H]2O[C@H]2O1)[C@@H]1CCC[C@H]2COCC[C@@H]21: 7.2
- O=C([C@H]1CC[C@H]2O[C@H]2O1)[C@@H]1CCC[C@H]2COCC[C@H]21: 1.6
- O=C([C@H]1CC[C@H]2O[C@H]2O1)[C@@H]1CCC[C@@H]2COCC[C@H]21: 1.2
- O=C([C@H]1CC[C@H]2O[C@H]2O1)[C@H]1CCC[C@H]2COCC[C@@H]21: 0.0

**C11H18O3S2 (±0.7 kcal/mol)**

- CC(=O)C1(S(=O)(=O)C2CCCCC2)CSC1: 17.5
- CS(=O)(=O)[C@H]1CCC[C@H]2C[C@H](C=O)S[C@H]2C1: 9.6
- CCO[C@]12CCCS[C@@]1(C(=O)OC)CCS2: 0.0

**C16H22F3NO2S (±0.3 kcal/mol)**

- C#C[C@H]([C@H]1CC[C@H]2CCN[C@]2(OC(F)(F)F)C1)[C@@H]1COCSC1: 3.9
- C#C[C@H]([C@H]1COCSC1)[C@H]1CC[C@H]2CCN[C@]2(OC(F)(F)F)C1: 3.5
- C#C[C@H]([C@@H]1COCSC1)[C@@H]1CC[C@H]2CCN[C@]2(OC(F)(F)F)C1: 3.1
- C#C[C@H]([C@H]1CC[C@@H]2CCN[C@@]2(OC(F)(F)F)C1)[C@@H]1COCSC1: 0.0